Bond strengths (computed, isolated molecules, 298.15 K, ±0.5 kcal/mol):

**C=CC(O)OC(=O)CNC(C)=O**

bond,radicals formed,bond dissociation enthalpy (kcal/mol)
C-H,[CH]=CC(O)OC(=O)CNC(C)=O + [H],111.9
C-H,C=[C]C(O)OC(=O)CNC(C)=O + [H],111.8
O-H,C=CC([O])OC(=O)CNC(C)=O + [H],109.2
N-H,C=CC(O)OC(=O)C[N]C(C)=O + [H],108.8
C-O,C=CC([O])O + CC(=O)NC[C]=O,101.5
C-C,[CH]=C + CC(=O)NCC(=O)O[CH]O,100.5
C-H,[CH2]C(=O)NCC(=O)OC(O)C=C + [H],98.7
C-N,C=CC(O)OC(=O)C[NH] + C[C]=O,96.7
C-N,[CH2]C(=O)OC(O)C=C + CC([NH])=O,91.7
C-C,C=CC(O)OC(=O)CN[C]=O + [CH3],89.3
C-C,C=CC(O)O[C]=O + [CH2]NC(C)=O,87.6
C-O,C=C[CH]OC(=O)CNC(C)=O + [OH],87.5
C-H,C=C[C](O)OC(=O)CNC(C)=O + [H],86.1
C-H,C=CC(O)OC(=O)[CH]NC(C)=O + [H],83.6
C-O,C=C[CH]O + CC(=O)NCC([O])=O,79.3

**C=CC1CC=CCC1**

bond,radicals formed,bond dissociation enthalpy (kcal/mol)
C-H,[CH]=CC1CC=CCC1 + [H],111.1
C-H,C=CC1CC=[C]CC1 + [H],109.5
C-H,C=CC1C[C]=CCC1 + [H],109.2
C-H,C=[C]C1CC=CCC1 + [H],107.9
C-C,[CH]=C + [CH]1CC=CCC1,99.7
C-H,C=CC1[CH]CC=CC1 + [H],99.2
C-H,C=CC1[CH]C=CCC1 + [H],84.5
C-H,C=CC1C[CH]C=CC1 + [H],83.8
C-H,C=C[C]1CC=CCC1 + [H],83.5